Computed tautomers (gas phase, 298.15 K, machine-learned potential, ±0.5 kcal/mol)

tautomer A               tautomer B               ΔH (A to B) (kcal/mol)  ΔG (A to B) (kcal/mol)  B at equilibrium (%)
OC=CSCc1ccccc1           O=CCSCc1ccccc1           -4.9                    -5.1                    >99
[O-][N+](O)=CSCBr        O=[N+]([O-])CSCBr        -11.2                   -11.2                   >99
[O-][N+](O)=CSCC(F)(F)F  O=[N+]([O-])CSCC(F)(F)F  -10.4                   -10.4                   >99
[O-][N+](O)=CSCC1CC1     O=[N+]([O-])CSCC1CC1     -13.4                   -13.3                   >99
[O-][N+](O)=CSCCO        O=[N+]([O-])CSCCO        -10.3                   -10.1                   >99
[O-][N+](O)=CSCCl        O=[N+]([O-])CSCCl        -14.1                   -14.1                   >99
[O-][N+](O)=CSCS         O=[N+]([O-])CSCS         -11.4                   -11.3                   >99
[O-][N+](O)=CSCc1ccccc1  O=[N+]([O-])CSCc1ccccc1  -11.2                   -11.2                   >99
C#CCCSSCC=C(O)O          C#CCCSSCCC(=O)O          -23.4                   -23.4                   >99
C=CCSSC=CO               C=CCSSCC=O               -5.4                    -5.8                    >99
CC#CCSSC=[N+]([O-])O     CC#CCSSC[N+](=O)[O-]     -11.8                   -11.3                   >99
C=C(O)CCSSCN(C)C         CC(=O)CCSSCN(C)C         -11.7                   -11.9                   >99
CC(O)=CCSSCN(C)C         CC(=O)CCSSCN(C)C         -4.4                    -5.8                    >99